Computed forces (±0.9 kJ/mol/Å), one bond to hydrogen stretched or pressed. Atoms in the order of the SMILES, hydrogens last

molecule	bond	relaxed length (Å)	length (Å)	force on H, away from its neighbour (kJ/mol/Å)	energy above the relaxed shape (kJ/mol)
COP(=O)(CNC(C)=O)OC	C8–H19	1.089	1.416	-438.2	96.7
C#C/C=C/[C@H](OC=C)c1ccncc1	C11–H23	1.082	0.954	635.5	36.1
CC(=O)CC(=O)OCCc1ccccc1	C1–H16	1.088	1.198	-255.6	15.3